Computed positions (Å), relaxed molecules. Atoms in the order of the SMILES, hydrogens last

# FC(F)(F)C/C=C/Br

Bonds of each atom but hydrogen, with their lengths:
F1: C2 1.339
C2: F1 1.339, F3 1.339, F4 1.335, C5 1.508
F3: C2 1.339
F4: C2 1.335
C5: C2 1.508, C6 1.498, H9 1.090, H10 1.087
C6: C5 1.498, C7 1.327, H11 1.083
C7: C6 1.327, Br8 1.879, H12 1.079
Br8: C7 1.879

Double bond: C6=C7

Angles: F1–C2–F3 107°, F1–C2–F4 107°, F1–C2–C5 112°, F3–C2–F4 107°, F3–C2–C5 111°, F4–C2–C5 112°, C2–C5–C6 112°, C5–C6–C7 122°, C6–C7–Br8 123°

atom x y z
F1 -2.060 -0.903 0.576
C2 -0.852 -1.368 0.233
F3 -1.038 -2.545 -0.377
F4 -0.182 -1.608 1.363
C5 -0.119 -0.404 -0.665
C6 0.049 0.941 -0.028
C7 1.248 1.460 0.203
Br8 1.486 3.153 0.982
H9 -0.704 -0.328 -1.582
H10 0.842 -0.850 -0.907
H11 -0.845 1.490 0.239
H12 2.176 0.964 -0.038

# O=[N+]([O-])BCc1ccccc1

Bonds of each atom but hydrogen, with their lengths:
O1: N2 1.241
N2: O1 1.241, O3 1.215, B4 1.510
O3: N2 1.215
B4: N2 1.510, C5 1.549, H12 1.180
C5: B4 1.549, C6 1.520, H13 1.088, H14 1.087
C6: C5 1.520, C7 1.396, C11 1.396
C7: C6 1.396, C8 1.389, H15 1.083
C8: C7 1.389, C9 1.391, H16 1.081
C9: C8 1.391, C10 1.390, H17 1.080
C10: C9 1.390, C11 1.391, H18 1.080
C11: C6 1.396, C10 1.391, H19 1.082

Double bond: O1=N2
Aromatic bonds: C6:C7, C6:C11, C7:C8, C8:C9, C9:C10, C10:C11

Angles: O1–N2–O3 126°, O1–N2–B4 103°, O3–N2–B4 131°, N2–B4–C5 118°, B4–C5–C6 100°, C5–C6–C7 121°, C5–C6–C11 121°, C7–C6–C11 119°, C6–C7–C8 121°, C7–C8–C9 120°, C8–C9–C10 120°, C9–C10–C11 120°, C6–C11–C10 120°

atom x y z
O1 -3.739 -0.325 -1.415
N2 -2.895 -0.470 -0.517
O3 -2.911 -1.331 0.340
B4 -1.902 0.632 -0.798
C5 -0.624 0.277 -1.599
C6 0.365 0.097 -0.459
C7 1.112 1.180 0.009
C8 1.994 1.024 1.070
C9 2.132 -0.215 1.687
C10 1.379 -1.295 1.240
C11 0.496 -1.139 0.177
H12 -2.169 1.678 -0.321
H13 -0.716 -0.640 -2.178
H14 -0.302 1.088 -2.248
H15 1.007 2.146 -0.469
H16 2.574 1.868 1.415
H17 2.818 -0.337 2.512
H18 1.476 -2.259 1.717
H19 -0.094 -1.980 -0.162

# C/C(=C\N(C)C)[S@@](C)=O

Bonds of each atom but hydrogen, with their lengths:
C1: C2 1.501, H10 1.086, H11 1.091, H12 1.091
C2: C1 1.501, C3 1.351, S7 1.771
C3: C2 1.351, N4 1.370, H13 1.086
N4: C3 1.370, C5 1.446, C6 1.449
C5: N4 1.446, H14 1.089, H15 1.095, H16 1.085
C6: N4 1.449, H17 1.089, H18 1.088, H19 1.096
S7: C2 1.771, C8 1.801, O9 1.485
C8: S7 1.801, H20 1.088, H21 1.089, H22 1.088
O9: S7 1.485

Double bonds: C2=C3, S7=O9

Angles: C1–C2–C3 132°, C1–C2–S7 116°, C3–C2–S7 112°, C2–C3–N4 131°, C3–N4–C5 121°, C3–N4–C6 117°, C5–N4–C6 114°, C2–S7–C8 98°, C2–S7–O9 108°, C8–S7–O9 105°

atom x y z
C1 0.578 0.438 1.645
C2 -0.302 -0.288 0.669
C3 -0.544 -0.096 -0.646
N4 0.048 0.728 -1.567
C5 1.022 1.722 -1.174
C6 -0.751 1.102 -2.716
S7 -1.277 -1.605 1.342
C8 0.067 -2.713 1.798
O9 -1.842 -1.150 2.638
H10 0.582 1.510 1.471
H11 1.609 0.081 1.621
H12 0.182 0.273 2.648
H13 -1.303 -0.733 -1.090
H14 1.556 2.051 -2.064
H15 0.561 2.599 -0.707
H16 1.739 1.290 -0.484
H17 -1.375 0.262 -3.017
H18 -0.095 1.361 -3.545
H19 -1.401 1.959 -2.506
H20 0.726 -2.198 2.494
H21 0.603 -3.023 0.902
H22 -0.387 -3.572 2.288

# Cc1ccc(CNC(=O)[C@@H](N)B(O)O)cc1

Bonds of each atom but hydrogen, with their lengths:
C1: C2 1.503, H17 1.088, H18 1.089, H19 1.090
C2: C1 1.503, C3 1.393, C16 1.397
C3: C2 1.393, C4 1.391, H20 1.083
C4: C3 1.391, C5 1.390, H21 1.083
C5: C4 1.390, C6 1.507, C15 1.395
C6: C5 1.507, N7 1.451, H22 1.089, H23 1.089
N7: C6 1.451, C8 1.338, H24 1.011
C8: N7 1.338, O9 1.235, C10 1.518
O9: C8 1.235
C10: C8 1.518, N11 1.462, B12 1.596, H25 1.098
N11: C10 1.462, H26 1.009, H27 1.010
B12: C10 1.596, O13 1.348, O14 1.362
O13: B12 1.348, H28 0.974
O14: B12 1.362, H29 0.961
C15: C5 1.395, C16 1.388, H30 1.082
C16: C2 1.397, C15 1.388, H31 1.083

Double bond: C8=O9
Aromatic bonds: C2:C3, C2:C16, C3:C4, C4:C5, C5:C15, C15:C16

Angles: C1–C2–C3 121°, C1–C2–C16 121°, C3–C2–C16 118°, C2–C3–C4 121°, C3–C4–C5 121°, C4–C5–C6 121°, C4–C5–C15 119°, C6–C5–C15 120°, C5–C6–N7 113°, C6–N7–C8 123°, N7–C8–O9 124°, N7–C8–C10 116°, O9–C8–C10 120°, C8–C10–N11 113°, C8–C10–B12 108°, N11–C10–B12 114°, C10–B12–O13 122°, C10–B12–O14 117°, O13–B12–O14 121°, C5–C15–C16 120°, C2–C16–C15 121°

atom x y z
C1 -1.096 0.131 4.655
C2 -0.554 0.566 3.322
C3 0.738 1.073 3.209
C4 1.251 1.450 1.972
C5 0.483 1.336 0.819
C6 1.034 1.733 -0.526
N7 1.155 0.609 -1.435
C8 0.220 0.316 -2.346
O9 -0.778 1.011 -2.561
C10 0.439 -0.970 -3.123
N11 1.675 -1.659 -2.757
B12 -0.866 -1.877 -2.973
O13 -2.100 -1.337 -2.910
O14 -0.681 -3.226 -2.936
C15 -0.815 0.835 0.926
C16 -1.323 0.456 2.161
H17 -0.787 0.813 5.445
H18 -2.184 0.094 4.642
H19 -0.732 -0.863 4.915
H20 1.350 1.174 4.097
H21 2.259 1.842 1.908
H22 0.376 2.452 -1.011
H23 2.015 2.191 -0.405
H24 1.847 -0.114 -1.291
H25 0.430 -0.654 -4.174
H26 1.523 -2.656 -2.723
H27 2.408 -1.485 -3.429
H28 -2.018 -0.367 -2.888
H29 -1.514 -3.697 -2.852
H30 -1.427 0.753 0.037
H31 -2.334 0.075 2.229